**Calculated conformers of C=CC[C@H]1CC(=O)NC1=O (isolated molecules, atoms numbered as in the SMILES, hydrogens last, from a machine-learned potential, ±0.4 kJ/mol)**

| conformer | shape | relative energy (kJ/mol) |
| --- | --- | --- |
| 1 | C1-C2-C3-C4 113°; C2-C3-C4-C5 -60° | 0.00 |
| 2 | C1-C2-C3-C4 -117°; C2-C3-C4-C5 68° | 0.85 |
| 3 | C1-C2-C3-C4 -105°; C2-C3-C4-C5 -56° | 2.77 |
| 4 | C1-C2-C3-C4 118°; C2-C3-C4-C5 66° | 3.73 |
| 5 | C1-C2-C3-C4 -9°; C2-C3-C4-C5 -58° | 8.76 |

19
C=CC[C@H]1CC(=O)NC1=O conformer 1, 0.00 kJ/mol
C -0.8195 2.5574 0.0766
C -0.1199 1.6093 0.6981
C -0.7157 0.3619 1.2721
C -0.2648 -0.9008 0.5283
C -0.6209 -0.9537 -0.9596
C 0.6693 -1.2893 -1.6792
O 0.8315 -1.5027 -2.8521
N 1.6774 -1.2953 -0.7260
C 1.2508 -1.0430 0.5640
O 1.9682 -0.9546 1.5283
H -1.8938 2.4805 -0.0329
H -0.3413 3.4384 -0.3257
H 0.9547 1.7212 0.7992
H -0.4153 0.2578 2.3156
H -1.8044 0.4204 1.2399
H -0.6631 -1.7717 1.0513
H -0.9632 0.0126 -1.3307
H -1.3747 -1.6967 -1.2071
H 2.6446 -1.4518 -0.9599

19
C=CC[C@H]1CC(=O)NC1=O conformer 2, 0.85 kJ/mol
C 1.9432 1.6426 -1.5845
C 1.5287 1.4869 -0.3285
C 1.2230 0.1667 0.3031
C -0.2462 0.0671 0.7167
C -1.2423 0.0251 -0.4460
C -2.0880 -1.2118 -0.2167
O -3.0277 -1.5969 -0.8625
N -1.5728 -1.8589 0.8960
C -0.4991 -1.2199 1.4884
O 0.1125 -1.6290 2.4424
H 2.1481 2.6211 -1.9935
H 2.0999 0.7897 -2.2321
H 1.3843 2.3630 0.2958
H 1.4583 -0.6410 -0.3941
H 1.8341 0.0178 1.1950
H -0.4764 0.8872 1.4000
H -0.7430 -0.0744 -1.4099
H -1.8916 0.8949 -0.5076
H -1.9450 -2.7302 1.2381

19
C=CC[C@H]1CC(=O)NC1=O conformer 3, 2.77 kJ/mol
C 1.5895 1.4975 -1.3251
C 0.5187 0.7145 -1.4491
C -0.7988 1.0027 -0.7940
C -1.0705 0.0971 0.4173
C -1.0077 -1.4068 0.1290
C 0.2027 -1.9185 0.8853
O 0.6782 -3.0238 0.8581
N 0.6768 -0.8671 1.6518
C 0.0116 0.3293 1.4619
O 0.2763 1.3666 2.0145
H 1.5507 2.4102 -0.7450
H 2.5271 1.2436 -1.7978
H 0.5988 -0.1953 -2.0342
H -1.6134 0.8709 -1.5085
H -0.8176 2.0372 -0.4522
H -2.0227 0.3859 0.8605
H -1.8816 -1.9405 0.4985
H -0.8974 -1.6499 -0.9254
H 1.4791 -0.9534 2.2545

19
C=CC[C@H]1CC(=O)NC1=O conformer 4, 3.73 kJ/mol
C -0.2112 -2.2823 2.2992
C -0.6730 -1.3740 1.4416
C -0.0058 -0.0609 1.1748
C 0.4410 0.0686 -0.2801
C -0.6858 0.1197 -1.3169
C -0.3553 1.2916 -2.2208
O -0.9135 1.6261 -3.2329
N 0.7216 1.9517 -1.6509
C 1.2197 1.3573 -0.5046
O 2.1157 1.7960 0.1699
H 0.6898 -2.1033 2.8710
H -0.7219 -3.2212 2.4547
H -1.5813 -1.5861 0.8865
H -0.6937 0.7601 1.3989
H 0.8631 0.0584 1.8213
H 1.1313 -0.7467 -0.5077
H -1.6531 0.3266 -0.8565
H -0.7914 -0.7826 -1.9131
H 1.1036 2.8011 -2.0346